Bond lengths and angles (computed, gas phase, atoms numbered as in the SMILES, hydrogens last)

COC(=O)[C@@H]1[C@@H]2[C@@H](Br)[C@H](OC)CCC[C@]2(OC)C[C@H]1C(=O)O

| bond | length (Å) |
| --- | --- |
| C1-O2 | 1.432 |
| O2-C3 | 1.337 |
| C3=O4 | 1.209 |
| C3-C5 | 1.508 |
| C5-C6 | 1.549 |
| C6-C7 | 1.529 |
| C7-Br8 | 1.971 |
| C7-C9 | 1.535 |
| C9-O10 | 1.417 |
| O10-C11 | 1.411 |
| C9-C12 | 1.525 |
| C12-C13 | 1.519 |
| C13-C14 | 1.523 |
| C14-C15 | 1.523 |
| C15-O16 | 1.439 |
| O16-C17 | 1.413 |
| C15-C18 | 1.533 |
| C18-C19 | 1.524 |
| C19-C20 | 1.513 |
| C20=O21 | 1.201 |
| C20-O22 | 1.351 |
| C19-C5 | 1.534 |
| C15-C6 | 1.567 |
| C1-H23 | 1.087 |
| C1-H24 | 1.083 |
| C1-H25 | 1.087 |
| C5-H26 | 1.085 |
| C6-H27 | 1.092 |
| C7-H28 | 1.086 |
| C9-H29 | 1.096 |
| C11-H30 | 1.094 |
| C11-H31 | 1.092 |
| C11-H32 | 1.086 |
| C12-H33 | 1.093 |
| C12-H34 | 1.091 |
| C13-H35 | 1.092 |
| C13-H36 | 1.091 |
| C14-H37 | 1.093 |
| C14-H38 | 1.093 |
| C17-H39 | 1.092 |
| C17-H40 | 1.091 |
| C17-H41 | 1.087 |
| C18-H42 | 1.089 |
| C18-H43 | 1.087 |
| C19-H44 | 1.092 |
| O22-H45 | 0.965 |

| angle | value (degrees) |
| --- | --- |
| C1-O2-C3 | 114.6 |
| O2-C3-O4 | 123.3 |
| O2-C3-C5 | 111.2 |
| O4-C3-C5 | 125.4 |
| C3-C5-C6 | 113.9 |
| C3-C5-C19 | 108.2 |
| C6-C5-C19 | 103.7 |
| C5-C6-C7 | 115.0 |
| C5-C6-C15 | 106.0 |
| C7-C6-C15 | 118.1 |
| C6-C7-Br8 | 106.5 |
| C6-C7-C9 | 114.8 |
| Br8-C7-C9 | 108.7 |
| C7-C9-O10 | 110.4 |

COC(=O)[C@@H]1[C@@H](C(C)=O)C[C@@H]1C(=O)c1cnc(C(C)=O)nc1

| bond | length (Å) |
| --- | --- |
| C1-O2 | 1.435 |
| O2-C3 | 1.341 |
| C3=O4 | 1.204 |
| C3-C5 | 1.506 |
| C5-C6 | 1.534 |
| C6-C7 | 1.508 |
| C7-C8 | 1.504 |
| C7=O9 | 1.214 |
| C6-C10 | 1.559 |
| C10-C11 | 1.537 |
| C11-C12 | 1.506 |
| C12=O13 | 1.214 |
| C12-C14 | 1.491 |
| C14:C15 | 1.396 |
| C15:N16 | 1.327 |
| N16:C17 | 1.336 |
| C17-C18 | 1.519 |
| C18-C19 | 1.502 |
| C18=O20 | 1.207 |
| C17:N21 | 1.334 |
| N21:C22 | 1.334 |
| C11-C5 | 1.570 |
| C22:C14 | 1.388 |
| C1-H23 | 1.087 |
| C1-H24 | 1.086 |
| C1-H25 | 1.084 |
| C5-H26 | 1.088 |
| C6-H27 | 1.088 |
| C8-H28 | 1.091 |
| C8-H29 | 1.085 |
| C8-H30 | 1.090 |
| C10-H31 | 1.088 |
| C10-H32 | 1.087 |
| C11-H33 | 1.089 |
| C15-H34 | 1.082 |
| C19-H35 | 1.088 |
| C19-H36 | 1.089 |
| C19-H37 | 1.085 |
| C22-H38 | 1.083 |

| angle | value (degrees) |
| --- | --- |
| C1-O2-C3 | 114.7 |
| O2-C3-O4 | 123.9 |
| O2-C3-C5 | 110.3 |
| O4-C3-C5 | 125.8 |
| C3-C5-C6 | 112.6 |
| C3-C5-C11 | 112.8 |
| C6-C5-C11 | 88.3 |
| C5-C6-C7 | 112.9 |
| C5-C6-C10 | 88.9 |
| C7-C6-C10 | 110.2 |
| C6-C7-C8 | 115.9 |
| C6-C7-O9 | 121.8 |
| C8-C7-O9 | 122.3 |
| C6-C10-C11 | 88.6 |